# Computed conformers (gas phase, atoms numbered as in the SMILES, hydrogens last, from a machine-learned potential, ±0.4 kJ/mol)

## O=S(=O)(Nc1c[nH]nc1Cl)c1ccnnc1NO

conformer,shape,relative energy (kJ/mol)
1,O1-S2-N4-C5 -180°; S2-N4-C5-C6 -78°; O1-S2-C11-C12 -143°; N15-C16-N17-O18 10°; C16-N17-O18-H25 -4°; hydrogen bond N17-H···O1 2.16 Å; hydrogen bond O18-H···N15 1.90 Å,0.0
2,O1-S2-N4-C5 176°; S2-N4-C5-C6 -79°; O1-S2-C11-C12 -144°; N15-C16-N17-O18 -139°; C16-N17-O18-H25 -108°; hydrogen bond N4-H···O18 2.15 Å; hydrogen bond O18-H···O1 2.11 Å,3.2
3,O1-S2-N4-C5 172°; S2-N4-C5-C6 79°; O1-S2-C11-C12 -18°; N15-C16-N17-O18 14°; C16-N17-O18-H25 -11°; hydrogen bond N17-H···O3 2.10 Å; hydrogen bond O18-H···N15 1.90 Å,6.0
4,O1-S2-N4-C5 -176°; S2-N4-C5-C6 73°; O1-S2-C11-C12 137°; N15-C16-N17-O18 -105°; C16-N17-O18-H25 -95°; hydrogen bond O18-H···O1 1.94 Å,8.0

## O=S(=O)(Nc1cc(F)cc2n[nH]nc12)c1ccoc1

conformer,shape,relative energy (kJ/mol)
1,O1-S2-N4-C5 57°; S2-N4-C5-C6 -37°; O1-S2-C15-C16 171°,0.0
2,O1-S2-N4-C5 175°; S2-N4-C5-C6 44°; O1-S2-C15-C16 170°,2.1
3,O1-S2-N4-C5 -40°; S2-N4-C5-C6 35°; O1-S2-C15-C16 -44°,17.1

## O=S(=O)(Nc1cc(F)nc(B(O)O)c1)[C@@H]1CCCCC[C@@H]1O

conformer,shape,relative energy (kJ/mol)
1,O1-S2-N4-C5 175°; S2-N4-C5-C6 28°; N9-C10-B11-O12 1°; C10-B11-O12-H25 0°; C10-B11-O13-H26 -180°; hydrogen bond O12-H···N9 2.27 Å; hydrogen bond O22-H···O1 2.05 Å,0.0
2,O1-S2-N4-C5 40°; S2-N4-C5-C6 139°; N9-C10-B11-O12 -180°; C10-B11-O12-H25 -180°; C10-B11-O13-H26 0°; hydrogen bond N4-H···O22 2.16 Å; hydrogen bond O13-H···N9 2.24 Å,7.4
3,O1-S2-N4-C5 -41°; S2-N4-C5-C6 -157°; N9-C10-B11-O12 -3°; C10-B11-O12-H25 0°; C10-B11-O13-H26 179°; hydrogen bond O12-H···N9 2.25 Å,15.5
4,O1-S2-N4-C5 173°; S2-N4-C5-C6 38°; N9-C10-B11-O12 0°; C10-B11-O12-H25 0°; C10-B11-O13-H26 -180°; hydrogen bond O12-H···N9 2.26 Å,15.9
5,O1-S2-N4-C5 54°; S2-N4-C5-C6 -25°; N9-C10-B11-O12 -179°; C10-B11-O12-H25 180°; C10-B11-O13-H26 -180°,49.6

## O=S(=O)(Nc1cc(F)nc(B(O)O)c1)[C@@H]1CCCCC[C@H]1O

conformer,shape,relative energy (kJ/mol)
1,O1-S2-N4-C5 52°; S2-N4-C5-C6 -16°; N9-C10-B11-O12 0°; C10-B11-O12-H25 0°; C10-B11-O13-H26 180°; hydrogen bond O12-H···N9 2.27 Å; hydrogen bond O22-H···O1 2.02 Å,0.0
2,O1-S2-N4-C5 51°; S2-N4-C5-C6 -47°; N9-C10-B11-O12 -1°; C10-B11-O12-H25 0°; C10-B11-O13-H26 180°; hydrogen bond N4-H···O22 2.21 Å; hydrogen bond O12-H···N9 2.26 Å; hydrogen bond O22-H···O3 2.21 Å,6.7
3,O1-S2-N4-C5 39°; S2-N4-C5-C6 159°; N9-C10-B11-O12 2°; C10-B11-O12-H25 0°; C10-B11-O13-H26 -179°; hydrogen bond O12-H···N9 2.25 Å,12.8
4,O1-S2-N4-C5 -52°; S2-N4-C5-C6 41°; N9-C10-B11-O12 -179°; C10-B11-O12-H25 -180°; C10-B11-O13-H26 0°; hydrogen bond O13-H···N9 2.26 Å,14.7
5,O1-S2-N4-C5 -52°; S2-N4-C5-C6 -134°; N9-C10-B11-O12 179°; C10-B11-O12-H25 0°; C10-B11-O13-H26 0°; hydrogen bond N4-H···O22 2.17 Å; hydrogen bond O13-H···N9 2.21 Å,17.3

## O=S(=O)(Nc1cc2c(c(NO)c1F)CCCC2)c1ccc[nH]1

conformer,shape,relative energy (kJ/mol)
1,O1-S2-N4-C5 167°; S2-N4-C5-C6 68°; C8-C9-N10-O11 -68°; C9-N10-O11-H26 126°; O1-S2-C18-C19 -29°,0.0
2,O1-S2-N4-C5 169°; S2-N4-C5-C6 68°; C8-C9-N10-O11 69°; C9-N10-O11-H26 -125°; O1-S2-C18-C19 169°,0.8
3,O1-S2-N4-C5 -59°; S2-N4-C5-C6 71°; C8-C9-N10-O11 -73°; C9-N10-O11-H26 131°; O1-S2-C18-C19 37°,4.9
4,O1-S2-N4-C5 -62°; S2-N4-C5-C6 64°; C8-C9-N10-O11 126°; C9-N10-O11-H26 110°; O1-S2-C18-C19 -167°,6.5
5,O1-S2-N4-C5 160°; S2-N4-C5-C6 60°; C8-C9-N10-O11 69°; C9-N10-O11-H26 -126°; O1-S2-C18-C19 -139°,12.4

## O=S(=O)(Nc1cc2c(cn1)NCCC2)[C@@H]1CCCc2cnccc21

conformer,shape,relative energy (kJ/mol)
1,O1-S2-N4-C5 167°; S2-N4-C5-C6 55°; O1-S2-C15-C16 -51°,0.0
2,O1-S2-N4-C5 175°; S2-N4-C5-C6 -57°; O1-S2-C15-C16 -155°,14.4
3,O1-S2-N4-C5 146°; S2-N4-C5-C6 28°; O1-S2-C15-C16 -65°,20.2
4,O1-S2-N4-C5 -162°; S2-N4-C5-C6 134°; O1-S2-C15-C16 71°,26.4
5,O1-S2-N4-C5 163°; S2-N4-C5-C6 -133°; O1-S2-C15-C16 61°,26.8